# Enthalpies of homolysis, calculated (gas phase, 298.15 K, ±0.02 eV)

## O=Cc1cscc1C=O

| bond | radicals formed | enthalpy of homolysis (eV) |
| --- | --- | --- |
| C-H | O=Cc1[c]scc1C=O + [H] | 5.128 |
| C-C | [CH]=O + O=Cc1[c]csc1 | 4.362 |
| C-H | O=[C]c1cscc1C=O + [H] | 3.937 |

## CCCC(=O)OCC1CC1

| bond | radicals formed | enthalpy of homolysis (eV) |
| --- | --- | --- |
| C-H | CCCC(=O)OCC1[CH]C1 + [H] | 4.729 |
| C-H | CCCC(=O)OC[C]1CC1 + [H] | 4.651 |
| C-H | [CH2]CCC(=O)OCC1CC1 + [H] | 4.408 |
| C-O | CCC[C]=O + [O]CC1CC1 | 4.328 |
| C-H | C[CH]CC(=O)OCC1CC1 + [H] | 4.308 |
| C-C | [CH2]OC(=O)CCC + [CH]1CC1 | 4.281 |
| C-H | CCCC(=O)O[CH]C1CC1 + [H] | 4.179 |
| C-H | CC[CH]C(=O)OCC1CC1 + [H] | 4.090 |
| C-C | [CH2]CC + O=[C]OCC1CC1 | 4.048 |
| C-C | [CH3] + [CH2]CC(=O)OCC1CC1 | 3.893 |
| C-O | CCCC([O])=O + [CH2]C1CC1 | 3.766 |
| C-C | [CH2]C + [CH2]C(=O)OCC1CC1 | 3.714 |

## BrC1COC(c2ccccc2)C1

| bond | radicals formed | enthalpy of homolysis (eV) |
| --- | --- | --- |
| C-H | BrC1COC(c2cc[c]cc2)C1 + [H] | 4.899 |
| C-H | BrC1COC(c2[c]cccc2)C1 + [H] | 4.881 |
| C-H | BrC1COC(c2c[c]ccc2)C1 + [H] | 4.878 |
| C-C | BrC1C[CH]OC1 + [c]1ccccc1 | 4.289 |
| C-H | Br[C]1COC(c2ccccc2)C1 + [H] | 4.231 |
| C-H | BrC1[CH]C(c2ccccc2)OC1 + [H] | 4.158 |
| C-H | BrC1[CH]OC(c2ccccc2)C1 + [H] | 3.811 |
| C-H | BrC1CO[C](c2ccccc2)C1 + [H] | 3.539 |
| C-Br | [Br] + [CH]1COC(c2ccccc2)C1 | 2.992 |